Deprotonation enthalpies, calculated (gas phase, 298.15 K, from a machine-learned potential, ±0.5 kcal/mol)

COC(=O)C(C)CS(C)(=O)=O:

ion formed: atom | deprotonation enthalpy (kcal/mol)
- COC(=O)[C-](C)CS(C)(=O)=O: C | 351.3
- COC(=O)C(C)[CH-]S(C)(=O)=O: C | 362.6
- [CH2-]S(=O)(=O)CC(C)C(=O)OC: C | 364.6

COC(=O)C(C)CSC:

- COC(=O)[C-](C)CSC: C | 362.6

COC(=O)C(C)Cc1ccccc1:

- COC(=O)[C-](C)Cc1ccccc1: C | 367.9

COC(=O)CC(C)C(=O)OC:

- COC(=O)[CH-]C(C)C(=O)OC: C | 365.9
- COC(=O)C[C-](C)C(=O)OC: C | 368.1

COC(=O)CC(C)C(C)(C)C:

- COC(=O)[CH-]C(C)C(C)(C)C: C | 367.8

COC(=O)CC(C)C(C)C:

- COC(=O)[CH-]C(C)C(C)C: C | 368.6

COC(=O)CC(C)C1CC1:

- COC(=O)[CH-]C(C)C1CC1: C | 371.1

COC(=O)CC(C)C=O:

- COC(=O)C[C-](C)C=O: C | 357.3
- COC(=O)[CH-]C(C)C=O: C | 360.4